## Bonds broken and formed (computed, isolated molecules, 298.15 K, bond dissociation enthalpies in kJ/mol, machine-learned potential, ±3 kJ/mol)

CC(C)c1ccc2ccc(CO)nc2c1 + ClCl (chlorine) → Cl (hydrogen chloride) + CC(C)c1ccc2ccc(C(O)Cl)nc2c1: ΔH -139 kJ/mol
  broken: H-C in CC(C)c1ccc2ccc(CO)nc2c1 331, Cl-Cl in ClCl (chlorine) 242
  formed: H-Cl in Cl (hydrogen chloride) 431, C-Cl in CC(C)c1ccc2ccc(C(O)Cl)nc2c1 281